Vibrations, calculated (isolated molecules, harmonic)

**CCO[C@H]1CO[C@H]2CCCC[C@H]2C1, C11H20O2**

Frequencies (harmonic, cm-1): 47, 71, 84, 122, 159, 172, 206, 255, 275, 289, 317, 348, 381, 418, 447, 459, 541, 556, 644, 692, 774, 816, 825, 861, 869, 894, 908, 920, 946, 965, 998, 1047, 1060, 1068, 1085, 1089, 1102, 1129, 1142, 1160, 1169, 1184, 1188, 1193, 1207, 1245, 1272, 1276, 1293, 1308, 1314, 1338, 1347, 1351, 1370, 1374, 1382, 1392, 1398, 1406, 1408, 1416, 1422, 1449, 1480, 1488, 1492, 1494, 1498, 1505, 1509, 1533, 1534, 2968, 2983, 2987, 3010, 3013, 3020, 3028, 3030, 3032, 3036, 3042, 3050, 3072, 3078, 3085, 3088, 3093, 3096, 3130, 3136
Zero-point energy: 792 kJ/mol
Entropy at 298.15 K (vibrations below 60 cm^-1 counted as 60): 463.9 J/(mol K)
Rotational constants (GHz): 2.109, 0.398, 0.371

**CCO[C@H]1CO[C@@H]2CCCC[C@H]2C1, C11H20O2**

Frequencies (harmonic, cm-1): 46, 55, 86, 132, 154, 212, 244, 265, 280, 296, 334, 361, 383, 419, 444, 478, 500, 532, 555, 636, 793, 824, 850, 863, 881, 907, 915, 916, 944, 982, 1037, 1041, 1056, 1071, 1080, 1118, 1120, 1129, 1156, 1161, 1170, 1176, 1189, 1201, 1214, 1239, 1270, 1283, 1294, 1303, 1308, 1334, 1342, 1350, 1357, 1375, 1384, 1390, 1393, 1402, 1407, 1416, 1417, 1445, 1487, 1492, 1493, 1495, 1497, 1509, 1509, 1510, 1534, 2934, 2982, 2990, 2997, 3002, 3013, 3021, 3022, 3026, 3030, 3037, 3049, 3067, 3078, 3079, 3083, 3094, 3120, 3129, 3135
Zero-point energy: 791 kJ/mol
Entropy at 298.15 K (vibrations below 60 cm^-1 counted as 60): 462.5 J/(mol K)
Rotational constants (GHz): 1.948, 0.389, 0.338

**CC(C)O[C@H](c1ccc(Br)cc1)C(C)C, C13H19BrO**

Frequencies (harmonic, cm-1): 34, 37, 45, 57, 70, 120, 143, 162, 214, 216, 226, 239, 253, 282, 295, 322, 356, 398, 408, 414, 417, 446, 472, 528, 584, 638, 688, 733, 822, 839, 847, 854, 888, 930, 933, 944, 957, 963, 979, 980, 986, 1031, 1095, 1105, 1120, 1147, 1154, 1164, 1189, 1194, 1204, 1214, 1238, 1283, 1312, 1321, 1348, 1366, 1375, 1382, 1400, 1404, 1413, 1420, 1423, 1436, 1488, 1491, 1494, 1498, 1502, 1509, 1514, 1520, 1523, 1620, 1640, 2971, 3009, 3025, 3027, 3033, 3038, 3043, 3097, 3103, 3116, 3119, 3123, 3124, 3131, 3139, 3172, 3189, 3210, 3212
Zero-point energy: 766 kJ/mol
Entropy at 298.15 K (vibrations below 60 cm^-1 counted as 60): 551.0 J/(mol K)
Rotational constants (GHz): 0.802, 0.198, 0.174